Computed electron affinities of radicals (isolated molecules, 298.15 K, ±0.5 kcal/mol):

{"radical": "O=Cc1cc([S])cc(Br)c1", "anion": "O=Cc1cc([S-])cc(Br)c1", "electron_affinity_kcal_per_mol": 70.0}
{"radical": "[CH2]S(=O)(=O)N=CC=C[Si](C)(C)C", "anion": "[CH2-]S(=O)(=O)N=CC=C[Si](C)(C)C", "electron_affinity_kcal_per_mol": 56.6}
{"radical": "[CH2]C(=O)Nc1nc(N)c[nH]1", "anion": "[CH2-]C(=O)Nc1nc(N)c[nH]1", "electron_affinity_kcal_per_mol": 49.7}
{"radical": "CC(=O)Nc1nc([NH])c[nH]1", "anion": "CC(=O)Nc1nc([NH-])c[nH]1", "electron_affinity_kcal_per_mol": 23.0}
{"radical": "CC(=O)NC1=NC(N)=C[N]1", "anion": "CC(=O)Nc1nc(N)c[n-]1", "electron_affinity_kcal_per_mol": 48.5}
{"radical": "[O]CCOc1ccccc1", "anion": "[O-]CCOc1ccccc1", "electron_affinity_kcal_per_mol": 50.0}
{"radical": "[O]Cc1ncns1", "anion": "[O-]Cc1ncns1", "electron_affinity_kcal_per_mol": 64.4}